Calculated tautomers (isolated molecules, 298.15 K, machine-learned potential, ±0.4 kcal/mol)

tautomer A,tautomer B,ΔH (A to B) (kcal/mol),ΔG (A to B) (kcal/mol)
OCc1nccc(O)n1,O=c1ccnc(CO)[nH]1,0.1,-0.5
OCc1nccc(O)n1,O=c1cc[nH]c(CO)n1,7.6,6.7
Oc1ccnc(Cl)n1,O=c1cc[nH]c(Cl)n1,8.0,7.5
Oc1ccnc(Cl)n1,O=c1ccnc(Cl)[nH]1,0.2,0.0
Oc1ccnc(F)n1,O=c1cc[nH]c(F)n1,9.5,9.0
Oc1ccnc(F)n1,O=c1ccnc(F)[nH]1,1.9,1.7
Oc1nccc(Br)n1,O=c1nccc(Br)[nH]1,5.2,4.8
Oc1nccc(Br)n1,O=c1nc(Br)cc[nH]1,1.7,1.4
Oc1nccc(Cl)n1,O=c1nccc(Cl)[nH]1,5.5,5.2
Oc1nccc(Cl)n1,O=c1nc(Cl)cc[nH]1,1.8,1.5
Oc1nccc(F)n1,O=c1nccc(F)[nH]1,8.4,8.0
Oc1nccc(F)n1,O=c1nc(F)cc[nH]1,1.1,0.8
Oc1nccc(S)n1,OC1=NC(=S)CC=N1,24.6,24.4
Oc1nccc(S)n1,O=C1N=CCC(=S)N1,8.9,8.2
Oc1nccc(S)n1,O=c1[nH]ccc(=S)[nH]1,-9.0,-8.9
Oc1nccc(S)n1,Oc1nccc(=S)[nH]1,0.5,0.8
Sc1ccnc(Br)n1,S=c1ccnc(Br)[nH]1,1.4,1.7
Sc1ccnc(Br)n1,S=c1cc[nH]c(Br)n1,10.5,10.4
C#Cc1nc(O)co1,C#CC1=NC(=O)CO1,-3.9,-4.0
C=Cc1coc(CC)n1,C=CC1=COC(=CC)N1,23.9,23.6
C=Cc1coc(N)n1,C=Cc1coc(=N)[nH]1,9.3,8.6